# Calculated conformers (isolated molecules, atoms numbered as in the SMILES, hydrogens last, ±0.1 kcal/mol)

## CC[C@H](OCCS)C(=O)[C@@]1(C)C[C@@H](S(C)(=O)=O)CN1

conformer: shape | ΔE (kcal/mol)
1: C1-C2-C3-O4 57°; C2-C3-O4-C5 66°; C3-O4-C5-C6 144°; O4-C5-C6-S7 -67°; C5-C6-S7-H30 48° | 0.00
2: C1-C2-C3-O4 174°; C2-C3-O4-C5 152°; C3-O4-C5-C6 -171°; O4-C5-C6-S7 -64°; C5-C6-S7-H30 63° | 0.50
3: C1-C2-C3-O4 -171°; C2-C3-O4-C5 178°; C3-O4-C5-C6 -171°; O4-C5-C6-S7 -176°; C5-C6-S7-H30 73° | 1.78
4: C1-C2-C3-O4 -63°; C2-C3-O4-C5 167°; C3-O4-C5-C6 -166°; O4-C5-C6-S7 66°; C5-C6-S7-H30 74°; hydrogen bond N19-H···O16 2.25 Å | 1.93
5: C1-C2-C3-O4 -62°; C2-C3-O4-C5 111°; C3-O4-C5-C6 79°; O4-C5-C6-S7 -176°; C5-C6-S7-H30 -177°; hydrogen bond N19-H···O4 2.24 Å | 3.54

## CC(=O)OC(=S)CCO

1: C1-C2-O4-C5 170°; C2-O4-C5-S6 -75°; O4-C5-C7-C8 -65°; C5-C7-C8-O9 -62°; C7-C8-O9-H17 75°; hydrogen bond O9-H···O3 2.08 Å | 0.00
2: C1-C2-O4-C5 178°; C2-O4-C5-S6 111°; O4-C5-C7-C8 -180°; C5-C7-C8-O9 69°; C7-C8-O9-H17 -72° | 0.64
3: C1-C2-O4-C5 -172°; C2-O4-C5-S6 -141°; O4-C5-C7-C8 156°; C5-C7-C8-O9 74°; C7-C8-O9-H17 -68° | 1.23
4: C1-C2-O4-C5 166°; C2-O4-C5-S6 142°; O4-C5-C7-C8 -52°; C5-C7-C8-O9 72°; C7-C8-O9-H17 64° | 1.70

## C=C[C@H](O)/C=C/C(=O)N(C)C

1: C1-C2-C3-O4 -120°; C2-C3-O4-H16 52°; C2-C3-C5-C6 117°; C5-C6-C7-O8 -11°; C6-C7-N9-C10 174° | 0.00
2: C1-C2-C3-O4 116°; C2-C3-O4-H16 -49°; C2-C3-C5-C6 125°; C5-C6-C7-O8 17°; C6-C7-N9-C10 10° | 0.55
3: C1-C2-C3-O4 7°; C2-C3-O4-H16 60°; C2-C3-C5-C6 125°; C5-C6-C7-O8 -14°; C6-C7-N9-C10 178° | 0.66
4: C1-C2-C3-O4 116°; C2-C3-O4-H16 -47°; C2-C3-C5-C6 124°; C5-C6-C7-O8 -4°; C6-C7-N9-C10 174° | 0.81
5: C1-C2-C3-O4 -7°; C2-C3-O4-H16 -57°; C2-C3-C5-C6 131°; C5-C6-C7-O8 -1°; C6-C7-N9-C10 -175° | 0.84

## C=C[C@H](O)/C=C\C(=O)N(C)C

1: C1-C2-C3-O4 -2°; C2-C3-O4-H16 171°; C2-C3-C5-C6 -160°; C5-C6-C7-O8 -33°; C6-C7-N9-C10 -8°; hydrogen bond O4-H···O8 1.93 Å | 0.00
2: C1-C2-C3-O4 -129°; C2-C3-O4-H16 174°; C2-C3-C5-C6 -161°; C5-C6-C7-O8 -35°; C6-C7-N9-C10 -14°; hydrogen bond O4-H···O8 1.95 Å | 0.40
3: C1-C2-C3-O4 -127°; C2-C3-O4-H16 173°; C2-C3-C5-C6 -162°; C5-C6-C7-O8 -33°; C6-C7-N9-C10 -10°; hydrogen bond O4-H···O8 1.95 Å | 0.40
4: C1-C2-C3-O4 -129°; C2-C3-O4-H16 174°; C2-C3-C5-C6 -161°; C5-C6-C7-O8 -36°; C6-C7-N9-C10 -17°; hydrogen bond O4-H···O8 1.95 Å | 0.43
5: C1-C2-C3-O4 4°; C2-C3-O4-H16 -74°; C2-C3-C5-C6 59°; C5-C6-C7-O8 50°; C6-C7-N9-C10 -180°; hydrogen bond O4-H···O8 1.84 Å | 0.89

## COCc1nnc(C)c(O)c1S(N)(=O)=O

1: C1-O2-C3-C4 -173°; O2-C3-C4-N5 -120°; C7-C9-O10-H24 -176°; C9-C11-S12-N13 105°; C11-S12-N13-H25 -71°; hydrogen bond O10-H···O14 1.72 Å; hydrogen bond N13-H···O2 1.97 Å | 0.00
2: C1-O2-C3-C4 -70°; O2-C3-C4-N5 117°; C7-C9-O10-H24 176°; C9-C11-S12-N13 -104°; C11-S12-N13-H25 -82°; hydrogen bond O10-H···O15 1.73 Å; hydrogen bond N13-H···O2 2.07 Å | 1.69
3: C1-O2-C3-C4 171°; O2-C3-C4-N5 122°; C7-C9-O10-H24 175°; C9-C11-S12-N13 -98°; C11-S12-N13-H25 153°; hydrogen bond O10-H···O15 1.74 Å; hydrogen bond N13-H···O2 2.07 Å | 1.84
4: C1-O2-C3-C4 69°; O2-C3-C4-N5 -138°; C7-C9-O10-H24 -173°; C9-C11-S12-N13 -140°; C11-S12-N13-H25 130°; hydrogen bond O10-H···O14 1.75 Å; hydrogen bond N13-H···O2 2.10 Å | 3.02

## CN[C@]12CCNCC[C@]1(CN(C)C)N[C@H](C=O)C2

1: C1-N2-C3-C4 -59°; C8-C9-C10-N11 -171°; C9-C10-N11-C12 93°; N14-C15-C16-O17 -10°; hydrogen bond N14-H···O17 2.22 Å | 0.00
2: C1-N2-C3-C4 -58°; C8-C9-C10-N11 -59°; C9-C10-N11-C12 146°; N14-C15-C16-O17 -11°; hydrogen bond N14-H···O17 2.22 Å | 0.35
3: C1-N2-C3-C4 -58°; C8-C9-C10-N11 -67°; C9-C10-N11-C12 -126°; N14-C15-C16-O17 -16° | 3.00
4: C1-N2-C3-C4 -59°; C8-C9-C10-N11 -59°; C9-C10-N11-C12 -91°; N14-C15-C16-O17 -138° | 3.87
5: C1-N2-C3-C4 -67°; C8-C9-C10-N11 177°; C9-C10-N11-C12 88°; N14-C15-C16-O17 -163° | 3.93